**Calculated heats of reaction (isolated molecules, 298.15 K, machine-learned potential, ±0.6 kcal/mol)**

reaction: ΔH (kcal/mol), Gibbs energy of reaction (kcal/mol)
CC(=O)OC(C)CCS + C → CCC(C)OC(C)=O + CS: 4.4, 1.6
CC(=O)OC(C)CCS(C)(=O)=O + ClCl → CC(CCS(C)(=O)=O)OC(=O)CCl + Cl: -22.9, -22.5
CC(=O)OCCC(C)Br + C → CC + CC(Br)CCOC=O: 10.0, 9.7